Distorted molecules, calculated positions (Å) and forces (eV/Å, ±0.009). Atoms in the order of the SMILES, hydrogens last

Fc1cccc(Cc2ccc(C(F)(F)F)cc2)c1:

Energy above the relaxed shape: 2.208 eV

atom x y z Fx Fy Fz
F1 4.200 -0.171 0.502 -0.736 -0.350 0.278
C2 3.266 0.762 0.225 3.756 2.487 -2.698
C3 3.748 1.833 -0.597 -3.518 1.125 2.233
C4 2.776 2.945 -0.735 2.721 -4.264 0.140
C5 1.505 2.774 -0.286 -2.385 1.048 0.085
C6 1.074 1.675 0.460 0.250 0.904 -0.715
C7 -0.333 1.460 0.952 1.079 1.877 -3.887
C8 -0.858 0.194 0.444 -2.976 -2.962 3.416
C9 -1.125 -0.141 -0.893 2.822 4.166 2.378
C10 -1.692 -1.267 -1.206 -2.210 -4.115 -2.793
C11 -2.151 -2.204 -0.306 0.316 -0.381 3.003
C12 -2.812 -3.518 -0.663 1.507 5.756 -5.582
F13 -2.079 -4.155 -1.571 0.719 -0.914 -0.449
F14 -3.946 -3.200 -1.313 -1.110 -0.068 -0.414
F15 -3.079 -4.231 0.267 -1.328 -4.411 5.475
C16 -2.004 -1.937 1.066 0.224 1.117 1.226
C17 -1.399 -0.708 1.498 0.387 -0.681 -6.211
C18 2.015 0.731 0.686 -0.914 -4.570 2.536
H19 4.785 1.912 -0.803 0.566 0.047 -0.528
H20 3.078 3.724 -1.336 0.334 1.838 -0.986
H21 0.731 3.516 -0.552 0.593 -0.214 0.261
H22 -0.304 1.613 1.962 -0.457 -0.184 2.697
H23 -0.885 2.298 0.495 -0.204 -0.206 0.357
H24 -0.735 0.576 -1.585 -0.114 0.035 -0.804
H25 -1.857 -1.533 -2.244 0.113 0.208 -0.137
H26 -2.394 -2.611 1.867 0.364 0.464 -1.001
H27 -1.287 -0.431 2.466 0.216 0.526 2.770
H28 1.790 -0.256 1.238 -0.016 1.722 -0.653

C=C[C@@H](C#N)OC/C=C/c1ccncc1:

Energy above the relaxed shape: 1.876 eV

atom x y z Fx Fy Fz
C1 4.123 2.405 -0.575 2.853 -0.144 -1.399
C2 2.946 2.027 -1.057 0.882 1.650 -1.303
C3 1.876 1.681 -0.158 -2.482 -1.439 -0.812
C4 2.248 1.535 1.247 0.746 0.049 7.023
N5 2.409 1.475 2.467 -0.805 0.222 -6.655
O6 0.776 2.627 -0.350 -0.294 -2.616 1.228
C7 -0.442 2.046 0.387 -0.540 6.779 -2.457
C8 -1.054 0.889 -0.113 0.151 -2.772 -2.489
C9 -1.146 -0.187 0.665 -0.405 -0.332 -0.004
C10 -1.666 -1.491 0.285 -0.178 2.235 -1.071
C11 -1.553 -2.506 1.112 0.676 -5.490 3.110
C12 -2.015 -3.834 0.774 -0.261 1.018 -1.510
N13 -2.645 -4.090 -0.404 0.638 0.219 1.503
C14 -2.816 -3.015 -1.192 0.313 -0.366 0.872
C15 -2.325 -1.771 -0.884 -1.829 2.210 -3.030
H16 5.007 2.659 -1.250 -1.568 -0.187 0.744
H17 4.461 2.278 0.451 -0.625 0.165 0.026
H18 2.661 2.156 -2.137 0.409 -0.323 1.274
H19 1.542 0.646 -0.493 -0.074 0.935 0.527
H20 -1.199 2.903 0.069 1.433 -1.227 1.067
H21 -0.219 2.176 1.410 0.028 -0.550 1.200
H22 -1.315 0.839 -1.233 0.343 0.188 1.921
H23 -0.850 -0.111 1.702 0.229 0.065 0.081
H24 -1.015 -2.486 2.065 -0.228 0.510 -0.255
H25 -1.866 -4.715 1.401 0.045 0.539 0.066
H26 -3.411 -3.191 -2.051 -0.260 0.046 -0.796
H27 -2.642 -0.921 -1.596 0.801 -1.384 1.139

CS(=O)(=O)[C@@H]1CCC=C[C@H]1CCl:

Energy above the relaxed shape: 2.865 eV

atom x y z Fx Fy Fz
C1 0.226 -0.781 3.104 2.763 6.211 -4.299
S2 -0.953 -0.408 1.736 0.616 -6.170 -1.404
O3 -1.703 -1.674 1.531 1.127 1.656 0.522
O4 -1.724 0.710 2.034 -1.063 2.965 0.616
C5 0.041 -0.208 0.205 -2.762 5.794 1.571
C6 0.804 1.202 0.432 7.374 -9.926 -0.784
C7 1.708 1.275 -0.856 -0.416 4.612 2.597
C8 0.880 1.235 -2.064 -1.249 -0.164 -1.601
C9 -0.320 0.627 -2.143 0.716 0.898 -1.396
C10 -0.928 -0.082 -1.045 -0.570 -2.702 3.004
C11 -1.268 -1.561 -1.440 -2.263 1.696 -2.966
Cl12 0.143 -2.492 -1.950 0.011 -0.038 0.087
H13 0.795 0.265 3.285 -1.665 -2.232 0.216
H14 -0.359 -1.103 3.822 -2.484 -1.623 3.741
H15 1.008 -1.371 2.751 0.781 -1.658 -0.486
H16 0.771 -0.900 0.175 1.991 -2.779 -0.343
H17 0.197 1.906 0.462 -5.240 6.537 0.740
H18 1.567 1.040 1.326 -1.921 0.849 -1.523
H19 2.176 2.353 -0.615 -0.591 -2.004 -1.416
H20 2.528 0.620 -0.846 0.884 -1.111 0.042
H21 1.156 1.708 -3.001 0.603 0.062 0.272
H22 -0.870 0.592 -3.118 0.561 0.211 0.982
H23 -1.902 0.372 -0.687 0.953 -0.379 -0.461
H24 -1.853 -2.090 -0.716 0.241 -0.209 0.640
H25 -1.993 -1.443 -2.377 1.603 -0.496 1.646

S/C=C\OCc1cccs1:

Energy above the relaxed shape: 1.577 eV

atom x y z Fx Fy Fz
S1 -2.429 2.781 1.459 0.508 -1.459 -0.814
C2 -2.416 0.988 1.201 0.252 0.123 -1.367
C3 -1.892 0.293 0.129 -1.957 0.848 4.479
O4 -1.194 0.980 -0.751 -0.539 0.905 -0.854
C5 -0.368 0.209 -1.507 3.847 0.839 -1.710
C6 0.812 -0.301 -0.685 -0.380 2.910 -0.458
C7 1.250 -1.543 -0.490 -2.895 -3.887 -1.863
C8 2.318 -1.758 0.367 -0.442 7.381 -0.124
C9 2.734 -0.464 0.782 2.272 -0.066 1.818
S10 1.802 0.931 0.149 0.342 -3.348 0.190
H11 -1.681 2.957 0.350 -0.133 0.313 0.265
H12 -2.987 0.468 1.931 -0.305 -0.411 0.393
H13 -1.982 -0.805 0.208 0.412 0.623 -0.824
H14 0.042 0.907 -2.354 -0.872 -1.412 1.389
H15 -0.818 -0.655 -1.917 -0.918 -0.822 -0.714
H16 0.637 -2.432 -0.969 1.344 1.844 0.924
H17 2.744 -2.595 0.653 1.866 -3.825 1.224
H18 3.650 -0.236 1.532 -2.401 -0.554 -1.956

Nc1ccc(COC(=O)OCC2CC2)cc1:

Energy above the relaxed shape: 6.310 eV

atom x y z Fx Fy Fz
N1 1.223 -4.319 0.545 4.079 -4.898 2.438
C2 0.388 -3.364 0.731 -2.701 5.619 4.624
C3 -0.561 -2.814 -0.171 2.158 -0.399 3.085
C4 -1.288 -1.739 0.214 -3.654 1.325 -4.530
C5 -1.407 -1.150 1.438 -0.858 1.016 -1.433
C6 -2.202 0.041 1.733 6.088 1.176 -11.275
O7 -1.390 1.302 1.590 1.135 0.253 0.803
C8 -1.078 1.774 0.342 -3.415 -3.092 1.539
O9 -1.630 1.334 -0.616 -0.635 -0.968 -2.174
O10 -0.302 2.747 0.376 2.797 3.238 1.094
C11 0.243 3.286 -0.888 -6.580 5.355 1.106
C12 1.449 2.697 -1.135 -3.268 -4.079 -8.610
C13 1.688 2.600 -2.728 -0.810 -0.569 1.318
C14 1.308 1.355 -2.014 2.802 7.382 0.996
C15 -0.491 -1.569 2.257 5.862 -3.127 4.476
C16 0.466 -2.663 1.972 -1.268 0.762 1.912
H17 0.949 -4.814 -0.233 0.096 -2.132 -1.822
H18 1.565 -4.951 1.439 -1.374 2.362 -3.328
H19 -0.499 -3.274 -1.068 -0.672 -0.714 -3.278
H20 -1.935 -1.242 -0.600 0.922 -1.007 1.131
H21 -2.550 0.096 2.548 -4.398 0.703 11.375
H22 -2.908 0.216 1.013 -2.179 -0.192 -1.706
H23 0.212 4.573 -0.684 0.427 -3.752 -0.388
H24 -0.631 3.155 -1.666 2.083 -0.072 1.265
H25 2.248 2.932 -0.695 5.996 1.219 3.863
H26 0.926 3.011 -3.382 0.288 0.169 0.179
H27 2.695 2.619 -3.060 0.627 0.446 -0.239
H28 2.033 0.795 -1.731 4.583 -4.004 1.173
H29 0.465 0.949 -2.165 -6.272 -2.599 -0.661
H30 -0.268 -1.065 3.216 -0.531 -0.335 -0.424
H31 1.123 -3.041 2.903 -1.330 0.916 -2.503

COc1ccc(CC[C@@H](Cl)c2ccco2)cc1:

Energy above the relaxed shape: 7.836 eV

atom x y z Fx Fy Fz
C1 -3.097 -3.898 -0.034 10.689 -8.406 2.750
O2 -1.835 -3.810 -0.864 -1.132 2.992 0.315
C3 -1.299 -2.453 -1.018 -1.326 -3.156 2.041
C4 -1.739 -1.357 -0.307 -3.401 -7.268 0.696
C5 -1.048 -0.295 -0.552 -3.155 9.207 6.170
C6 -0.050 -0.036 -1.298 5.884 -2.576 -4.939
C7 0.754 1.243 -1.487 -8.852 0.249 -1.785
C8 1.991 1.244 -0.966 10.326 2.706 -6.940
C9 2.176 1.009 0.320 0.396 -5.504 11.404
Cl10 3.876 0.847 1.056 0.729 0.232 -1.138
C11 1.577 1.882 1.386 -3.853 0.849 0.616
C12 0.514 1.673 2.404 4.077 0.555 -4.571
C13 0.023 2.928 2.682 0.816 1.088 2.166
C14 0.836 3.818 2.047 -2.251 3.388 -0.080
O15 1.635 3.305 1.132 0.527 -2.723 0.663
C16 0.451 -1.307 -2.026 1.840 10.155 0.476
C17 -0.124 -2.377 -1.760 -3.314 -8.711 -1.339
H18 -2.831 -3.646 1.023 0.106 -0.662 -0.609
H19 -3.796 -3.358 -0.197 -8.523 6.773 -3.452
H20 -3.308 -5.023 -0.142 -0.027 1.942 0.381
H21 -2.541 -1.553 0.456 0.890 1.010 -1.003
H22 -1.469 0.645 0.206 1.351 -2.052 -2.230
H23 0.677 1.485 -2.520 0.660 -0.048 -1.150
H24 0.042 2.020 -1.125 0.774 -0.092 0.580
H25 2.753 0.445 -1.589 -1.997 2.003 1.492
H26 2.607 2.324 -1.147 -1.693 -2.452 -0.029
H27 1.910 -0.189 0.645 -0.160 3.314 -0.962
H28 0.231 0.728 2.694 -0.617 -1.724 0.722
H29 -0.482 3.192 3.608 -0.471 0.031 -0.563
H30 0.666 4.942 2.082 0.833 -1.681 -0.227
H31 1.158 -1.127 -2.788 1.007 -0.316 -0.498
H32 0.111 -3.295 -2.379 -0.137 0.873 1.043

O=CCNC(=O)CN[N+](=O)[O-]:

Energy above the relaxed shape: 0.252 eV

atom x y z Fx Fy Fz
O1 -0.842 -3.164 -1.393 0.368 0.108 -1.376
C2 -1.374 -2.975 -0.342 0.512 -0.518 1.097
C3 -1.294 -1.702 0.406 -0.978 1.238 -0.003
N4 -0.651 -0.680 -0.374 -0.232 -1.325 -0.704
C5 -0.374 0.508 0.124 1.272 1.662 0.304
O6 -0.659 0.875 1.255 -0.173 -0.110 -0.290
C7 0.410 1.476 -0.838 -0.384 -0.978 1.619
N8 1.161 2.458 -0.085 0.986 -0.853 -0.495
N9 2.187 1.889 0.736 -1.013 -2.129 -2.834
O10 2.576 0.771 0.378 -0.197 0.690 0.378
O11 2.614 2.551 1.604 0.728 1.478 1.882
H12 -1.827 -3.811 0.188 -0.521 -0.167 0.223
H13 -2.313 -1.381 0.668 0.077 -0.104 -0.072
H14 -0.808 -1.808 1.361 0.373 -0.392 0.424
H15 -0.231 -0.998 -1.232 -0.001 0.091 -0.064
H16 1.029 0.923 -1.518 0.442 -0.100 -0.155
H17 -0.336 1.975 -1.399 -0.619 0.825 -0.591
H18 0.607 3.005 0.526 -0.640 0.587 0.657